Calculated bond dissociation enthalpy by substituent (gas phase, 298.15 K, ±0.5 kcal/mol):

substituent	molecule	product	bond dissociation enthalpy (kcal/mol)
fluoro	COC(F)(CNC(C)=O)OC	[CH2]OC(F)(CNC(C)=O)OC + [H]	100.0
benzyl	COC(CNC(C)=O)(Cc1ccccc1)OC	[CH2]OC(CNC(C)=O)(Cc1ccccc1)OC + [H]	98.3
mercapto	COC(S)(CNC(C)=O)OC	[CH2]OC(S)(CNC(C)=O)OC + [H]	98.9
dimethylphosphino	COC(CNC(C)=O)(OC)P(C)C	[CH2]OC(CNC(C)=O)(OC)P(C)C + [H]	96.0
H	COC(CNC(C)=O)OC	[CH2]OC(CNC(C)=O)OC + [H]	96.7
isopropyl	COC(CNC(C)=O)(OC)C(C)C	[CH2]OC(CNC(C)=O)(OC)C(C)C + [H]	97.2

substituent	molecule	product	bond dissociation enthalpy (kcal/mol)
acetyl	CC(=O)N1CCOC([N+](=O)[O-])C1	CC(=O)N1CCO[C]([N+](=O)[O-])C1 + [H]	93.9
vinyl	C=CN1CCOC([N+](=O)[O-])C1	C=CN1CCO[C]([N+](=O)[O-])C1 + [H]	93.0
ethynyl	C#CN1CCOC([N+](=O)[O-])C1	C#CN1CCO[C]([N+](=O)[O-])C1 + [H]	93.8
nitro	O=[N+]([O-])C1CN([N+](=O)[O-])CCO1	O=[N+]([O-])[C]1CN([N+](=O)[O-])CCO1 + [H]	91.4
cyano	N#CN1CCOC([N+](=O)[O-])C1	N#CN1CCO[C]([N+](=O)[O-])C1 + [H]	94.4
carboxy	O=C(O)N1CCOC([N+](=O)[O-])C1	O=C(O)N1CCO[C]([N+](=O)[O-])C1 + [H]	93.6
formyl	O=CN1CCOC([N+](=O)[O-])C1	O=CN1CCO[C]([N+](=O)[O-])C1 + [H]	92.9
carbamoyl	NC(=O)N1CCOC([N+](=O)[O-])C1	NC(=O)N1CCO[C]([N+](=O)[O-])C1 + [H]	92.3
methoxycarbonyl	COC(=O)N1CCOC([N+](=O)[O-])C1	COC(=O)N1CCO[C]([N+](=O)[O-])C1 + [H]	93.6
phenyl	O=[N+]([O-])C1CN(c2ccccc2)CCO1	O=[N+]([O-])[C]1CN(c2ccccc2)CCO1 + [H]	93.8

substituent	molecule	product	bond dissociation enthalpy (kcal/mol)
methoxycarbonyl	COC(=O)CCC(C)SC	COC(=O)C[CH]C(C)SC + [H]	98.4
tert-butyl	CSC(C)CCC(C)(C)C	CSC(C)[CH]CC(C)(C)C + [H]	96.7
H	CCC(C)SC	C[CH]C(C)SC + [H]	97.2
vinyl	C=CCCC(C)SC	C=CC[CH]C(C)SC + [H]	98.0
acetyl	CSC(C)CCC(C)=O	CSC(C)[CH]CC(C)=O + [H]	98.1
trifluoromethyl	CSC(C)CCC(F)(F)F	CSC(C)[CH]CC(F)(F)F + [H]	98.5
methyl	CCCC(C)SC	CC[CH]C(C)SC + [H]	97.8
ethyl	CCCCC(C)SC	CCC[CH]C(C)SC + [H]	97.6
methylthio	CSCCC(C)SC	CSC[CH]C(C)SC + [H]	97.1
methylsulfonyl	CSC(C)CCS(C)(=O)=O	CSC(C)[CH]CS(C)(=O)=O + [H]	97.6
dimethylamino	CSC(C)CCN(C)C	CSC(C)[CH]CN(C)C + [H]	97.4
cyano	CSC(C)CCC#N	CSC(C)[CH]CC#N + [H]	99.3